**Conformers, computed (gas phase, atoms numbered as in the SMILES, hydrogens last, ±0.1 kcal/mol)**

NCc1ncccc1[C@@H](O)N1CC[C@@H]2CC[C@@H](C(F)(F)F)[C@@H]2C1:

conformer	shape	relative energy (kcal/mol)
1	H24-N1-C2-C3 -51°; N1-C2-C3-N4 48°; C7-C8-C9-O10 -13°; C8-C9-O10-H32 -74°; C8-C9-N11-C12 170°; C9 on N11 equatorial; C15 on C14 equatorial; C17 on C22 axial	0.00
2	H24-N1-C2-C3 65°; N1-C2-C3-N4 80°; C7-C8-C9-O10 111°; C8-C9-O10-H32 49°; C8-C9-N11-C12 -180°; C9 on N11 equatorial; C15 on C14 axial; C17 on C22 equatorial	2.89
3	H24-N1-C2-C3 54°; N1-C2-C3-N4 102°; C7-C8-C9-O10 -85°; C8-C9-O10-H32 57°; C8-C9-N11-C12 61°; C9 on N11 axial; C15 on C14 axial; C17 on C22 equatorial	4.31
4	H24-N1-C2-C3 49°; N1-C2-C3-N4 -5°; C7-C8-C9-O10 -17°; C8-C9-O10-H32 -66°; C8-C9-N11-C12 164°	4.41
5	H24-N1-C2-C3 69°; N1-C2-C3-N4 27°; C7-C8-C9-O10 -10°; C8-C9-O10-H32 -75°; C8-C9-N11-C12 -56°	4.58

NCc1ncccc1[C@@H](O)N1CC[C@@H]2CC[C@H](C(F)(F)F)[C@@H]2C1:

conformer	shape	relative energy (kcal/mol)
1	H24-N1-C2-C3 -105°; N1-C2-C3-N4 -138°; C7-C8-C9-O10 104°; C8-C9-O10-H32 57°; C8-C9-N11-C12 177°; C9 on N11 equatorial; C15 on C14 axial; C17 on C22 equatorial; hydrogen bond O10-H···N1 1.89 Å	0.00
2	H24-N1-C2-C3 -62°; N1-C2-C3-N4 98°; C7-C8-C9-O10 -142°; C8-C9-O10-H32 0°; C8-C9-N11-C12 -75°; C9 on N11 equatorial; C15 on C14 axial; C17 on C22 equatorial; hydrogen bond O10-H···N1 1.85 Å	0.29
3	H24-N1-C2-C3 -65°; N1-C2-C3-N4 105°; C7-C8-C9-O10 -18°; C8-C9-O10-H32 -81°; C8-C9-N11-C12 -66°; C9 on N11 equatorial; C15 on C14 axial; C17 on C22 equatorial	1.90
4	H24-N1-C2-C3 -66°; N1-C2-C3-N4 109°; C7-C8-C9-O10 -94°; C8-C9-O10-H32 -63°; C8-C9-N11-C12 70°; C9 on N11 axial; C15 on C14 axial; C17 on C22 equatorial; hydrogen bond O10-H···N1 1.95 Å	3.38
5	H24-N1-C2-C3 102°; N1-C2-C3-N4 139°; C7-C8-C9-O10 0°; C8-C9-O10-H32 -155°; C8-C9-N11-C12 -61°; C9 on N11 equatorial; C15 on C14 axial; C17 on C22 equatorial	3.45

NCc1ncccc1[C@@H](O)N1CC[C@@H]2CC[C@H](C(F)(F)F)[C@H]2C1:

conformer	shape	relative energy (kcal/mol)
1	H24-N1-C2-C3 -165°; N1-C2-C3-N4 43°; C7-C8-C9-O10 -11°; C8-C9-O10-H32 -72°; C8-C9-N11-C12 168°; C9 on N11 equatorial; C15 on C14 equatorial; C17 on C22 equatorial	0.00
2	H24-N1-C2-C3 177°; N1-C2-C3-N4 -110°; C7-C8-C9-O10 -81°; C8-C9-O10-H32 62°; C8-C9-N11-C12 -179°; C9 on N11 axial; C15 on C14 equatorial; C17 on C22 equatorial	0.88
3	H24-N1-C2-C3 178°; N1-C2-C3-N4 103°; C7-C8-C9-O10 -20°; C8-C9-O10-H32 -72°; C8-C9-N11-C12 -59°; C9 on N11 axial; C15 on C14 equatorial; C17 on C22 equatorial	0.90
4	H24-N1-C2-C3 54°; N1-C2-C3-N4 -89°; C7-C8-C9-O10 147°; C8-C9-O10-H32 176°; C8-C9-N11-C12 -56°; C9 on N11 equatorial; C15 on C14 equatorial; C17 on C22 equatorial	1.40
5	H24-N1-C2-C3 -142°; N1-C2-C3-N4 136°; C7-C8-C9-O10 4°; C8-C9-O10-H32 62°; C8-C9-N11-C12 171°; C9 on N11 equatorial; C15 on C14 equatorial; C17 on C22 equatorial	1.57

NCc1nccnc1O:

conformer	shape	relative energy (kcal/mol)
1	H10-N1-C2-C3 170°; N1-C2-C3-N4 140°; N7-C8-O9-H16 -164°; hydrogen bond O9-H···N1 1.83 Å	0.00
2	H10-N1-C2-C3 57°; N1-C2-C3-N4 -1°; N7-C8-O9-H16 0°	1.38
3	H10-N1-C2-C3 -43°; N1-C2-C3-N4 24°; N7-C8-O9-H16 -1°	2.13
4	H10-N1-C2-C3 57°; N1-C2-C3-N4 0°; N7-C8-O9-H16 -180°	6.38

NCc1ncnc(/C=N/c2cnc3ccccc3n2)n1:

conformer	shape	relative energy (kcal/mol)
1	H21-N1-C2-C3 -55°; N1-C2-C3-N4 -176°; N6-C7-C8-N9 -179°; C8-N9-C10-C11 -152°	0.00
2	H21-N1-C2-C3 55°; N1-C2-C3-N4 -6°; N6-C7-C8-N9 0°; C8-N9-C10-C11 153°	0.41
3	H21-N1-C2-C3 -51°; N1-C2-C3-N4 14°; N6-C7-C8-N9 -179°; C8-N9-C10-C11 151°	0.43
4	H21-N1-C2-C3 66°; N1-C2-C3-N4 16°; N6-C7-C8-N9 -176°; C8-N9-C10-C11 -149°	0.45
5	H21-N1-C2-C3 -65°; N1-C2-C3-N4 -18°; N6-C7-C8-N9 0°; C8-N9-C10-C11 178°	0.70

NCc1ncnc(/C=N\c2cnc3ccccc3n2)n1:

conformer	shape	relative energy (kcal/mol)
1	H21-N1-C2-C3 63°; N1-C2-C3-N4 -157°; N6-C7-C8-N9 155°; C8-N9-C10-C11 115°	0.00
2	H21-N1-C2-C3 173°; N1-C2-C3-N4 155°; N6-C7-C8-N9 157°; C8-N9-C10-C11 110°	1.09
3	H21-N1-C2-C3 61°; N1-C2-C3-N4 7°; N6-C7-C8-N9 151°; C8-N9-C10-C11 119°	1.37
4	H21-N1-C2-C3 53°; N1-C2-C3-N4 164°; N6-C7-C8-N9 -37°; C8-N9-C10-C11 127°	1.86
5	H21-N1-C2-C3 -177°; N1-C2-C3-N4 109°; N6-C7-C8-N9 -164°; C8-N9-C10-C11 -108°	2.01